Computed bond dissociation enthalpies (isolated molecules, 298.15 K, from a machine-learned potential, ±2 kJ/mol)

CCCC=NCN:

bond: radicals formed, bond dissociation enthalpy (kJ/mol)
- C-N: CCCC=[N] + [CH2]N, 295.2
- C-N: [CH2]N=CCCC + [NH2], 323.2
- C-C: [CH2]C + [CH2]C=NCN, 326.2
- C-H: CCCC=N[CH]N + [H], 330.6
- C-H: CC[CH]C=NCN + [H], 367.1
- C-C: [CH3] + [CH2]CC=NCN, 375.0
- C-C: [CH2]CC + [CH]=NCN, 376.2
- C-H: CCC[C]=NCN + [H], 404.6
- C-H: C[CH]CC=NCN + [H], 415.2
- N-H: CCCC=NC[NH] + [H], 424.2
- C-H: [CH2]CCC=NCN + [H], 424.4

NCOc1nsc2c1CCC(N)(Cl)C2:

- C-O: [CH2]N + NC1(Cl)CCc2c([O])nsc2C1, 288.5
- C-Cl: NCOc1nsc2c1CC[C](N)C2 + [Cl], 346.9
- C-H: NCOc1nsc2c1CCC(N)(Cl)[CH]2 + [H], 363.4
- C-H: NCOc1nsc2c1[CH]CC(N)(Cl)C2 + [H], 370.4
- C-N: NCOc1nsc2c1CC[C](Cl)C2 + [NH2], 375.8
- C-N: [NH2] + [CH2]Oc1nsc2c1CCC(N)(Cl)C2, 385.4
- C-H: NCOc1nsc2c1C[CH]C(N)(Cl)C2 + [H], 412.0
- C-H: N[CH]Oc1nsc2c1CCC(N)(Cl)C2 + [H], 417.8
- N-H: [NH]C1(Cl)CCc2c(OCN)nsc2C1 + [H], 435.5
- N-H: [NH]COc1nsc2c1CCC(N)(Cl)C2 + [H], 438.2
- C-O: NC[O] + NC1(Cl)CCc2[c]nsc2C1, 446.6

O=C(Cc1ccco1)CC(F)(F)F:

- C-C: O=[C]CC(F)(F)F + [CH2]c1ccco1, 288.6
- C-H: O=C([CH]c1ccco1)CC(F)(F)F + [H], 327.9
- C-C: O=[C]Cc1ccco1 + [CH2]C(F)(F)F, 355.2
- C-C: [CH2]C(=O)Cc1ccco1 + F[C](F)F, 385.0
- C-H: O=C([CH]C(F)(F)F)Cc1ccco1 + [H], 412.8
- C-C: [CH2]C(=O)CC(F)(F)F + [c]1ccco1, 441.6
- C-H: O=C(Cc1c[c]co1)CC(F)(F)F + [H], 502.6
- C-H: O=C(Cc1cc[c]o1)CC(F)(F)F + [H], 502.7
- C-H: O=C(Cc1[c]cco1)CC(F)(F)F + [H], 503.9
- C-F: O=C(C[C](F)F)Cc1ccco1 + [F], 528.6

COC(=O)c1nc(C(=O)O)c[nH]1:

- C-O: [CH3] + [O]C(=O)c1nc(C(=O)O)c[nH]1, 383.5
- C-H: [CH2]OC(=O)c1nc(C(=O)O)c[nH]1 + [H], 417.7
- C-O: C[O] + O=[C]c1nc(C(=O)O)c[nH]1, 429.5
- N-H: COC(=O)C1=NC(C(=O)O)=C[N]1 + [H], 439.5
- C-O: COC(=O)c1nc([C]=O)c[nH]1 + [OH], 465.1
- O-H: COC(=O)c1nc(C([O])=O)c[nH]1 + [H], 467.3
- C-C: COC(=O)c1n[c]c[nH]1 + O=[C]O, 470.2
- C-C: CO[C]=O + O=C(O)c1c[nH][c]n1, 470.8
- C-H: COC(=O)c1nc(C(=O)O)[c][nH]1 + [H], 513.3

N#Cc1ccccc1[N+](=O)[O-]:

- C-N: N#Cc1[c]cccc1 + O=[N+][O-], 285.5
- C-H: N#Cc1cc[c]cc1[N+](=O)[O-] + [H], 477.1
- C-H: N#Cc1c[c]ccc1[N+](=O)[O-] + [H], 477.3
- C-H: N#Cc1[c]cccc1[N+](=O)[O-] + [H], 482.3
- C-H: N#Cc1ccc[c]c1[N+](=O)[O-] + [H], 484.9
- C-C: [C]#N + O=[N+]([O-])c1[c]cccc1, 541.2

C[Si](C)(C)C(Cl)CO:

- C-C: C[Si](C)(C)[CH]Cl + [CH2]O, 344.7
- C-Cl: C[Si](C)(C)[CH]CO + [Cl], 351.5
- C-Si: C[Si](C)C + OC[CH]Cl, 373.7
- C-Si: [CH3] + C[Si](C)C(Cl)CO, 387.6
- C-H: C[Si](C)(C)C(Cl)[CH]O + [H], 388.3
- C-O: [CH2]C(Cl)[Si](C)(C)C + [OH], 392.7
- C-H: C[Si](C)(C)[C](Cl)CO + [H], 393.5
- C-H: [CH2][Si](C)(C)C(Cl)CO + [H], 423.1
- O-H: C[Si](C)(C)C(Cl)C[O] + [H], 447.3

O=C(Nc1ccccc1)Nc1ncn[nH]1:

- C-N: O=[C]Nc1ccccc1 + [NH]c1ncn[nH]1, 351.3
- C-N: O=[C]Nc1ncn[nH]1 + [NH]c1ccccc1, 356.1
- N-H: O=C([N]c1ccccc1)Nc1ncn[nH]1 + [H], 385.9
- N-H: O=C([N]c1ncn[nH]1)Nc1ccccc1 + [H], 385.9
- N-H: O=C(NC1=NC=N[N]1)Nc1ccccc1 + [H], 398.0
- C-N: [NH]C(=O)Nc1ncn[nH]1 + [c]1ccccc1, 445.1
- C-H: O=C(Nc1[c]cccc1)Nc1ncn[nH]1 + [H], 468.2
- C-H: O=C(Nc1c[c]ccc1)Nc1ncn[nH]1 + [H], 473.0
- C-H: O=C(Nc1cc[c]cc1)Nc1ncn[nH]1 + [H], 475.3
- C-N: [NH]C(=O)Nc1ccccc1 + [c]1ncn[nH]1, 487.1
- C-H: O=C(Nc1ccccc1)Nc1n[c]n[nH]1 + [H], 496.4